Conformers, calculated (gas phase, atoms numbered as in the SMILES, hydrogens last, ±0.1 kcal/mol)

**CCc1cnc(C(C)(C)C)c([P@](C)CC)c1CO**

conformer,shape,ΔE (kcal/mol)
1,C1-C2-C3-C4 -89°; N5-C6-C7-C8 123°; C6-C11-P12-C13 -136°; C11-P12-C14-C15 178°; C11-C16-C17-O18 -104°,0.00
2,C1-C2-C3-C4 -90°; N5-C6-C7-C8 114°; C6-C11-P12-C13 -128°; C11-P12-C14-C15 -61°; C11-C16-C17-O18 -102°,0.02
3,C1-C2-C3-C4 80°; N5-C6-C7-C8 6°; C6-C11-P12-C13 -135°; C11-P12-C14-C15 176°; C11-C16-C17-O18 -111°,0.40
4,C1-C2-C3-C4 10°; N5-C6-C7-C8 -111°; C6-C11-P12-C13 -136°; C11-P12-C14-C15 177°; C11-C16-C17-O18 -105°,0.76
5,C1-C2-C3-C4 -89°; N5-C6-C7-C8 -115°; C6-C11-P12-C13 -135°; C11-P12-C14-C15 179°; C11-C16-C17-O18 -95°,0.83

**CCc1cnc([C@H](C)CC(C)C)cn1**

conformer,shape,ΔE (kcal/mol)
1,C1-C2-C3-C4 -105°; N5-C6-C7-C8 66°; C6-C7-C9-C10 -57°; C7-C9-C10-C11 -60°,0.00
2,C1-C2-C3-C4 -104°; N5-C6-C7-C8 -116°; C6-C7-C9-C10 -55°; C7-C9-C10-C11 -58°,0.80
3,C1-C2-C3-C4 109°; N5-C6-C7-C8 58°; C6-C7-C9-C10 -179°; C7-C9-C10-C11 -179°,0.84
4,C1-C2-C3-C4 -103°; N5-C6-C7-C8 62°; C6-C7-C9-C10 180°; C7-C9-C10-C11 180°,0.88
5,C1-C2-C3-C4 109°; N5-C6-C7-C8 66°; C6-C7-C9-C10 -67°; C7-C9-C10-C11 73°,1.74

**CCc1cnc(/C(SC)=C(/C)n2cnnn2)cn1**

conformer,shape,ΔE (kcal/mol)
1,C1-C2-C3-C4 -112°; N5-C6-C7-S8 -56°; C6-C7-S8-C9 -31°; C7-C10-N12-C13 -52°,0.00
2,C1-C2-C3-C4 107°; N5-C6-C7-S8 -55°; C6-C7-S8-C9 -33°; C7-C10-N12-C13 -51°,0.11
3,C1-C2-C3-C4 -108°; N5-C6-C7-S8 -99°; C6-C7-S8-C9 38°; C7-C10-N12-C13 -56°,0.43
4,C1-C2-C3-C4 -111°; N5-C6-C7-S8 -112°; C6-C7-S8-C9 41°; C7-C10-N12-C13 -65°,0.46
5,C1-C2-C3-C4 -112°; N5-C6-C7-S8 132°; C6-C7-S8-C9 -49°; C7-C10-N12-C13 -46°,0.53